Bond strengths (calculated, isolated molecules, 298.15 K, some bonds left out, ±0.5 kcal/mol)

**NCCC=CCl**

| bond | radicals formed | bond dissociation enthalpy (kcal/mol) |
| --- | --- | --- |
| C-N | [NH2] (amino radical) + [CH2]CC=CCl | 86.6 |
| C-C | [CH2]N + [CH2]C=CCl | 67.2 |
| C-C | [CH2]CN + [CH]=CCl | 103.2 |
| C-Cl | [CH]=CCCN + [Cl] (chlorine atom) | 95.7 |
| N-H | [NH]CCC=CCl + [H] (hydrogen atom) | 100.0 |
| C-H | N[CH]CC=CCl + [H] (hydrogen atom) | 92.7 |
| C-H | NC[CH]C=CCl + [H] (hydrogen atom) | 86.5 |
| C-H | NCC[C]=CCl + [H] (hydrogen atom) | 108.1 |
| C-H | NCCC=[C]Cl + [H] (hydrogen atom) | 109.1 |

**NC(=O)COC(=O)C(N)Cc1ccccc1**

| bond | radicals formed | bond dissociation enthalpy (kcal/mol) |
| --- | --- | --- |
| C-N | [NH2] (amino radical) + NC(Cc1ccccc1)C(=O)OC[C]=O | 101.8 |
| C-C | N[C]=O + [CH2]OC(=O)C(N)Cc1ccccc1 | 88.3 |
| C-O | NC(=O)C[O] + NC([C]=O)Cc1ccccc1 | 99.2 |
| C-C | NC(=O)CO[C]=O + N[CH]Cc1ccccc1 | 89.1 |
| C-N | NC(=O)COC(=O)[CH]Cc1ccccc1 + [NH2] (amino radical) | 82.2 |
| C-C | N[CH]C(=O)OCC(N)=O + [CH2]c1ccccc1 (benzyl radical) | 60.8 |
| C-C | [CH2]C(N)C(=O)OCC(N)=O + [c]1ccccc1 (phenyl radical) | 105.8 |
| N-H | [NH]C(=O)COC(=O)C(N)Cc1ccccc1 + [H] (hydrogen atom) | 115.1 |
| C-H | NC(=O)[CH]OC(=O)C(N)Cc1ccccc1 + [H] (hydrogen atom) | 93.5 |
| C-H | N[C](Cc1ccccc1)C(=O)OCC(N)=O + [H] (hydrogen atom) | 80.6 |
| N-H | [NH]C(Cc1ccccc1)C(=O)OCC(N)=O + [H] (hydrogen atom) | 101.6 |
| C-H | NC(=O)COC(=O)C(N)[CH]c1ccccc1 + [H] (hydrogen atom) | 92.1 |
| C-H | NC(=O)COC(=O)C(N)Cc1[c]cccc1 + [H] (hydrogen atom) | 113.2 |
| C-H | NC(=O)COC(=O)C(N)Cc1c[c]ccc1 + [H] (hydrogen atom) | 113.0 |
| C-H | NC(=O)COC(=O)C(N)Cc1cc[c]cc1 + [H] (hydrogen atom) | 113.1 |

**CC(=O)N1CCC(O)CC1**

| bond | radicals formed | bond dissociation enthalpy (kcal/mol) |
| --- | --- | --- |
| C-C | [CH3] (methyl radical) + O=[C]N1CCC(O)CC1 | 85.9 |
| C-N | C[C]=O (acetyl radical) + OC1CC[N]CC1 | 91.4 |
| C-O | CC(=O)N1CC[CH]CC1 + [OH] (hydroxyl radical) | 95.7 |
| C-H | [CH2]C(=O)N1CCC(O)CC1 + [H] (hydrogen atom) | 99.2 |
| C-H | CC(=O)N1[CH]CC(O)CC1 + [H] (hydrogen atom) | 92.6 |
| C-H | CC(=O)N1C[CH]C(O)CC1 + [H] (hydrogen atom) | 101.4 |
| C-H | CC(=O)N1CC[C](O)CC1 + [H] (hydrogen atom) | 94.1 |
| O-H | CC(=O)N1CCC([O])CC1 + [H] (hydrogen atom) | 106.3 |

**COc1cc(N(C)C)cc(C(C)(C)C)n1**

| bond | radicals formed | bond dissociation enthalpy (kcal/mol) |
| --- | --- | --- |
| C-O | [CH3] (methyl radical) + CN(C)c1cc([O])nc(C(C)(C)C)c1 | 73.4 |
| C-O | C[O] (methoxy radical) + CN(C)c1c[c]nc(C(C)(C)C)c1 | 103.9 |
| C-N | COc1c[c]cc(C(C)(C)C)n1 + C[N]C | 97.1 |
| C-N | C[N]c1cc(OC)nc(C(C)(C)C)c1 + [CH3] (methyl radical) | 74.8 |
| C-C | COc1cc(N(C)C)c[c]n1 + C[C](C)C (tert-butyl radical) | 96.7 |
| C-C | COc1cc(N(C)C)cc([C](C)C)n1 + [CH3] (methyl radical) | 76.4 |
| C-H | [CH2]Oc1cc(N(C)C)cc(C(C)(C)C)n1 + [H] (hydrogen atom) | 98.0 |
| C-H | COc1[c]c(N(C)C)cc(C(C)(C)C)n1 + [H] (hydrogen atom) | 114.1 |
| C-H | [CH2]N(C)c1cc(OC)nc(C(C)(C)C)c1 + [H] (hydrogen atom) | 90.7 |
| C-H | COc1cc(N(C)C)[c]c(C(C)(C)C)n1 + [H] (hydrogen atom) | 111.6 |
| C-H | [CH2]C(C)(C)c1cc(N(C)C)cc(OC)n1 + [H] (hydrogen atom) | 102.1 |

**CC(C)(C)C=CCC1CO1**

| bond | radicals formed | bond dissociation enthalpy (kcal/mol) |
| --- | --- | --- |
| C-C | [CH3] (methyl radical) + C[C](C)C=CCC1CO1 | 73.3 |
| C-C | C[C](C)C (tert-butyl radical) + [CH]=CCC1CO1 | 98.1 |
| C-C | [CH]=CC(C)(C)C + [CH2]C1CO1 | 98.3 |
| C-C | [CH2]C=CC(C)(C)C + [CH]1CO1 | 82.1 |
| C-H | [CH2]C(C)(C)C=CCC1CO1 + [H] (hydrogen atom) | 102.5 |
| C-H | CC(C)(C)[C]=CCC1CO1 + [H] (hydrogen atom) | 108.2 |
| C-H | CC(C)(C)C=[C]CC1CO1 + [H] (hydrogen atom) | 108.5 |
| C-H | CC(C)(C)C=C[CH]C1CO1 + [H] (hydrogen atom) | 84.6 |
| C-H | CC(C)(C)C=CC[C]1CO1 + [H] (hydrogen atom) | 102.4 |
| C-H | CC(C)(C)C=CCC1[CH]O1 + [H] (hydrogen atom) | 103.7 |

**N#Cc1cccc(NC(=O)CF)c1**

| bond | radicals formed | bond dissociation enthalpy (kcal/mol) |
| --- | --- | --- |
| C-C | [C]#N + O=C(CF)Nc1c[c]ccc1 | 133.2 |
| C-N | N#Cc1c[c]ccc1 + [NH]C(=O)CF | 114.6 |
| C-N | N#Cc1cccc([NH])c1 + O=[C]CF | 88.1 |
| C-C | N#Cc1cccc(N[C]=O)c1 + [CH2]F | 89.4 |
| C-F | [CH2]C(=O)Nc1cccc(C#N)c1 + [F] (fluorine atom) | 108.0 |
| C-H | N#Cc1[c]ccc(NC(=O)CF)c1 + [H] (hydrogen atom) | 115.3 |
| C-H | N#Cc1c[c]cc(NC(=O)CF)c1 + [H] (hydrogen atom) | 113.4 |
| C-H | N#Cc1cc[c]c(NC(=O)CF)c1 + [H] (hydrogen atom) | 113.8 |
| N-H | N#Cc1cccc([N]C(=O)CF)c1 + [H] (hydrogen atom) | 103.7 |
| C-H | N#Cc1cccc(NC(=O)[CH]F)c1 + [H] (hydrogen atom) | 95.2 |
| C-H | N#Cc1[c]c(NC(=O)CF)ccc1 + [H] (hydrogen atom) | 115.2 |